Distorted molecules: calculated positions (Å) and forces (meV/Å, ±9); atoms in the order of the SMILES, hydrogens last

Cc1ccc(/C=C/C=C\c2ccccc2)cc1:

Energy above the relaxed shape: 5231 meV

atom x y z Fx Fy Fz
C1 4.470 -3.675 0.351 -1335 -5166 -3076
C2 3.532 -2.662 0.583 -3104 2014 5427
C3 3.435 -2.119 1.973 -3573 3418 -5759
C4 2.658 -0.962 2.245 -1019 -2775 -1961
C5 1.648 -0.615 1.244 -268 2283 2672
C6 0.674 0.533 1.584 4710 -3923 3340
C7 -0.270 1.010 0.872 -1279 -1366 -3971
C8 -1.075 1.975 1.388 -4355 3534 1026
C9 -2.224 2.491 0.815 256 1911 -1388
C10 -2.842 2.099 -0.584 2417 4167 5110
C11 -3.253 3.040 -1.521 1571 1754 4430
C12 -3.764 2.685 -2.639 -2974 30 -4726
C13 -3.996 1.286 -2.978 -395 7421 -2691
C14 -3.441 0.508 -2.179 1617 -8670 6659
C15 -2.921 0.852 -0.822 -1897 -3289 -5950
C16 1.550 -1.276 0.068 3004 -1603 276
C17 2.532 -2.306 -0.241 -1955 3543 2372
H18 4.887 -4.196 1.152 1590 358 1466
H19 5.007 -3.327 -0.472 2220 2 -837
H20 4.001 -4.726 -0.132 394 2678 735
H21 4.178 -2.371 2.531 4160 -1699 3977
H22 2.614 -0.602 3.252 56 564 205
H23 0.708 0.769 2.670 197 338 -861
H24 -0.483 0.603 -0.147 364 678 843
H25 -0.885 2.413 2.393 352 -437 -866
H26 -2.533 3.523 1.215 -27 -1865 -342
H27 -3.174 4.049 -1.166 3 590 -468
H28 -4.096 3.555 -3.219 -98 -851 -517
H29 -4.287 1.018 -3.925 -1175 -569 -1808
H30 -3.695 -0.609 -2.351 1125 1581 280
H31 -2.543 0.141 -0.219 777 -2408 1907
H32 0.893 -0.877 -0.637 -1042 -101 -1216
H33 2.415 -2.754 -1.107 -320 -2143 -4289

Bond to hydrogen, length, relaxed length, force on H away from its neighbour:
C1–H18 1.043 1.088 1583
C1–H19 1.042 1.091 1805
C1–H20 1.248 1.089 -2687
C3–H21 0.963 1.082 5960
C4–H22 1.070 1.083 380
C6–H23 1.112 1.085 -763
C7–H24 1.118 1.081 -1085
C8–H25 1.113 1.084 -894
C9–H26 1.149 1.084 -1787
C11–H27 1.073 1.082 400
C12–H28 1.097 1.080 -372
C13–H29 1.026 1.080 2150
C14–H30 1.158 1.081 -1813
C15–H31 1.006 1.081 3137
C16–H32 1.043 1.081 1440
C17–H33 0.982 1.082 4798

CCC(C)(C)c1ccc(C#N)cc1:

Energy above the relaxed shape: 2256 meV

atom x y z Fx Fy Fz
C1 -1.581 1.629 -1.333 713 -342 168
C2 -0.044 1.623 -1.215 -1026 6929 1557
C3 0.679 0.392 -0.917 922 -250 -5694
C4 2.151 0.687 -0.861 -207 -3171 -2112
C5 0.459 -0.478 -2.276 1252 -504 2646
C6 0.229 -0.248 0.255 -1825 -5278 -1086
C7 -0.287 -1.575 0.255 -2210 -240 3156
C8 -0.885 -2.177 1.485 3099 2050 -3740
C9 -0.653 -1.468 2.658 -1016 -229 217
C10 -1.085 -2.072 3.859 -546 -897 1626
N11 -1.441 -2.630 4.819 246 437 -592
C12 -0.178 -0.174 2.680 971 98 -3361
C13 0.264 0.366 1.393 149 2754 7087
H14 -2.013 2.635 -1.470 379 -512 275
H15 -1.985 1.119 -0.473 -467 165 422
H16 -1.858 1.027 -2.174 -334 -243 -669
H17 0.307 2.284 -2.066 234 -1535 414
H18 0.193 2.526 -0.337 -527 -2534 -1748
H19 2.653 -0.298 -0.715 113 897 -144
H20 2.451 1.160 -1.777 352 64 -405
H21 2.328 1.302 -0.095 1036 2305 3014
H22 0.884 0.004 -3.123 -208 901 -624
H23 -0.574 -0.750 -2.353 -367 -156 -496
H24 1.100 -1.362 -2.173 -460 -242 55
H25 -0.509 -2.068 -0.648 167 -611 -880
H26 -1.255 -3.175 1.388 -330 -243 425
H27 -0.119 0.363 3.593 185 455 457
H28 0.714 1.357 1.441 -295 -66 33

Bond to hydrogen, length, relaxed length, force on H away from its neighbour:
C1–H14 1.103 1.089 -649
C1–H15 1.078 1.090 433
C1–H16 1.071 1.089 749
C2–H17 1.133 1.093 -1134
C2–H18 1.282 1.092 -3080
C4–H19 1.115 1.090 -760
C4–H20 1.074 1.091 472
C4–H21 0.998 1.090 3917
C5–H22 1.063 1.090 822
C5–H23 1.071 1.089 429
C5–H24 1.097 1.090 -69
C7–H25 1.052 1.079 1006
C8–H26 1.069 1.080 303
C12–H27 1.061 1.080 634
C13–H28 1.089 1.081 -180